A relaxed molecule: calculated positions (Å); atoms in the order of the SMILES, hydrogens last

NCC(O)(O)C(F)(F)F

atom x y z
N1 -1.50 -0.62 -1.20
C2 -1.05 0.00 0.04
C3 0.47 0.05 -0.02
O4 0.99 -1.18 -0.40
O5 0.81 1.07 -0.92
C6 1.09 0.37 1.35
F7 0.82 -0.57 2.25
F8 2.41 0.50 1.25
F9 0.60 1.52 1.82
H10 -1.48 0.04 -1.96
H11 -2.44 -0.97 -1.11
H12 -1.35 -0.63 0.88
H13 -1.43 1.01 0.20
H14 0.32 -1.54 -1.01
H15 1.73 0.95 -1.15